# Molecules in contact, computed (gas phase, best geometry found, against the relaxed molecules far apart, ±0.1 kcal/mol)

pair,interaction energy (kcal/mol)
C=NCCCO with ethane (CC),-2.0
chlorobenzene (Clc1ccccc1) with cyclopentadiene (C1=CCC=C1),-3.9
CO[SiH2]CCO with fluoroform (FC(F)F),-4.1
C/N=C/C[SiH3] with benzonitrile (N#Cc1ccccc1),-4.1
bromine (BrBr) with cyclopentadiene (C1=CCC=C1),-5.3
C/C=C/C(F)F with acetic acid (CC(=O)O),-5.8
COC[N+](=O)[O-] with dimethyl ether (COC),-6.3
NC(=O)CO with formamide (NC=O),-14.7

23
C=NCCCO and CC, interaction energy -2.0 kcal/mol
C 2.025 -0.424 -1.582
N 1.196 0.009 -0.728
C 1.159 1.446 -0.489
C 1.272 1.747 1.001
C 0.150 1.128 1.821
O 0.242 -0.280 1.916
H 2.695 0.235 -2.139
H 2.076 -1.489 -1.777
H 0.190 1.803 -0.846
H 1.942 1.964 -1.055
H 2.231 1.390 1.380
H 1.247 2.831 1.131
H 0.184 1.507 2.841
H -0.817 1.425 1.392
H 0.396 -0.602 1.018
C -1.697 -2.241 -0.272
C -2.353 -0.936 -0.699
H -0.733 -2.369 -0.762
H -1.525 -2.256 0.803
H -2.319 -3.098 -0.527
H -3.314 -0.797 -0.206
H -2.524 -0.911 -1.775
H -1.723 -0.085 -0.444

23
Clc1ccccc1 and C1=CCC=C1, interaction energy -3.9 kcal/mol
Cl -1.518 2.055 -1.344
C -1.458 1.000 0.026
C -2.047 -0.255 -0.055
C -2.011 -1.090 1.056
C -1.391 -0.674 2.230
C -0.801 0.585 2.291
C -0.829 1.429 1.187
H -2.523 -0.566 -0.973
H -2.471 -2.067 1.002
H -1.368 -1.324 3.092
H -0.316 0.913 3.199
H -0.373 2.407 1.219
C 1.153 -0.070 -2.408
C 0.991 -1.160 -1.634
C 1.604 -0.911 -0.289
C 2.141 0.483 -0.417
C 1.871 0.955 -1.649
H 0.806 0.047 -3.424
H 0.498 -2.078 -1.912
H 2.394 -1.632 -0.060
H 0.864 -0.986 0.514
H 2.656 1.007 0.372
H 2.127 1.933 -2.026

21
CO[SiH2]CCO and FC(F)F, interaction energy -4.1 kcal/mol
C -0.881 1.172 -2.484
O -0.541 0.563 -1.246
Si -1.543 -0.543 -0.547
C -0.680 -1.126 0.990
C 0.629 -1.857 0.720
O 1.294 -2.251 1.908
H -1.050 0.419 -3.255
H -1.778 1.784 -2.382
H -0.053 1.806 -2.789
H -2.846 0.084 -0.239
H -1.778 -1.651 -1.501
H -1.351 -1.781 1.551
H -0.498 -0.255 1.627
H 1.290 -1.244 0.101
H 0.436 -2.778 0.172
H 1.611 -1.456 2.340
F 2.191 0.844 1.601
C 1.521 1.803 0.947
F 0.584 2.275 1.769
F 2.373 2.786 0.676
H 1.069 1.406 0.043